Bonds broken and formed, computed (gas phase, 298.15 K, bond dissociation enthalpies in kJ/mol, from a machine-learned potential, ±1.9 kJ/mol)

CCCC(C)(C)O + O (water) -> OO (hydrogen peroxide) + CCCC(C)C
Broken: O-C in CCCC(C)(C)O 401, O-H in O (water) 496
Formed: O-O in OO (hydrogen peroxide) 210, C-H in CCCC(C)C 405
ΔH = 897 - 615 = 282 kJ/mol